## Enthalpies of isomers of C12H16O2S, calculated (gas phase, 298.15 K, ±1 kJ/mol)

isomer: relative enthalpy (kJ/mol)
- C[S@@](=O)C[C@H](CC=O)Cc1ccccc1: 0
- C[S@@](=O)C[C@@H](CC=O)Cc1ccccc1: 2